# Bonds broken and formed (computed, gas phase, 298.15 K, bond dissociation enthalpies in kJ/mol, ±2 kJ/mol)

CCC(C)(C)CC#N + [H][H] → C + CCC(C)CC#N: ΔH -43.3 kJ/mol
  broken: C-C in CCC(C)(C)CC#N 370.8, H-H in [H][H] 435.4
  formed: C-H in C 438.0, C-H in CCC(C)CC#N 411.5

CCC(C)(C)CC(=O)O + CCl → CC(C)(C)CC(=O)O + CCCl: ΔH -12.9 kJ/mol
  broken: C-C in CCC(C)(C)CC(=O)O 354.1, C-Cl in CCl 349.7
  formed: C-C in CC(C)(C)CC(=O)O 362.5, C-Cl in CCCl 354.2

CCC(C)(C)CCO + Cl → CC(C)(CCO)CCCl + [H][H]: ΔH 66.0 kJ/mol
  broken: C-H in CCC(C)(C)CCO 422.2, Cl-H in Cl 431.1
  formed: C-Cl in CC(C)(CCO)CCCl 351.9, H-H in [H][H] 435.4

CCC(C)(C)CO + S → OCS + CCC(C)C: ΔH 21.0 kJ/mol
  broken: C-C in CCC(C)(C)CO 350.6, S-H in S 380.5
  formed: C-S in OCS 304.6, C-H in CCC(C)C 405.5

CCC(C)(C)COC + BrBr → COCC(C)(C)CCBr + Br: ΔH -45.2 kJ/mol
  broken: C-H in CCC(C)(C)COC 421.4, Br-Br in BrBr 192.5
  formed: C-Br in COCC(C)(C)CCBr 294.4, H-Br in Br 364.7